Relaxed molecules: calculated positions (Å); atoms in no particular order

Positions:
C1 0.821 -0.812 3.195
H2 -1.159 -0.385 -2.942
C3 -1.418 -0.183 0.174
O4 2.114 -1.073 3.374
H5 0.667 1.381 -0.707
C6 -0.055 1.089 -1.472
H7 0.149 -0.995 -1.022
H8 -2.483 -0.032 0.049
H9 -0.856 1.827 -1.497
C10 0.480 -0.514 1.723
H11 -1.581 -0.193 2.275
C12 -0.664 -0.268 -1.110
O13 1.406 -0.514 0.926
N14 0.505 0.976 -2.817
C15 -0.923 -0.264 1.421
H16 2.526 -1.001 2.497
O17 0.009 -0.802 4.076
H18 1.416 0.536 -2.789
H19 0.625 1.885 -3.241
O20 -1.577 -0.658 -2.114

Bonds of each atom but hydrogen, with their lengths:
C1: O4 1.331, C10 1.540, O17 1.198
C3: H8 1.083, C12 1.491, C15 1.344
O4: C1 1.331, H16 0.972
C6: H5 1.092, H9 1.089, C12 1.531, N14 1.461
C10: C1 1.540, O13 1.222, C15 1.457
C12: C3 1.491, C6 1.531, H7 1.094, O20 1.412
O13: C10 1.222
N14: C6 1.461, H18 1.012, H19 1.010
C15: C3 1.344, C10 1.457, H11 1.080
O17: C1 1.198
O20: H2 0.967, C12 1.412

Double bonds: C1=O17, C3=C15, C10=O13

SMILES: NC[C@H](O)/C=C\C(=O)C(=O)O

Atoms in the order of the SMILES: N14, C6, C12, O20, C3, C15, C10, O13, C1, O17, O4

---

Positions:
C1 1.178 0.646 1.537
H2 -0.577 0.387 2.697
S3 2.276 1.763 0.825
N4 -2.607 -1.513 -1.409
H5 1.173 -1.462 1.959
H6 4.404 0.800 0.132
S7 -1.280 0.633 -2.274
O8 -0.986 2.018 -1.792
C9 -0.211 1.057 1.924
C10 3.456 0.550 0.578
C11 0.211 -0.340 -2.044
H12 -2.402 -2.155 -0.652
H13 -0.050 -1.389 -2.160
H14 0.639 -0.138 -1.062
H15 -3.171 0.480 -0.900
H16 -0.225 2.073 2.313
C17 3.027 -0.667 1.026
H18 3.623 -1.565 0.968
H19 -1.083 1.724 0.088
H20 -3.567 -1.615 -1.696
C21 -2.307 -0.183 -0.967
H22 0.901 -0.032 -2.823
C23 -1.577 -0.204 0.375
O24 -1.423 -1.254 0.980
N25 -1.138 0.998 0.802
C26 1.716 -0.613 1.573

Bonds of each atom but hydrogen, with their lengths:
C1: S3 1.721, C9 1.499, C26 1.370
S3: C1 1.721, C10 1.710
N4: H12 1.014, H20 1.007, C21 1.433
S7: O8 1.496, C11 1.795, C21 1.852
O8: S7 1.496
C9: C1 1.499, H2 1.086, H16 1.088, N25 1.457
C10: S3 1.710, H6 1.077, C17 1.366
C11: S7 1.795, H13 1.087, H14 1.090, H22 1.085
C17: C10 1.366, H18 1.079, C26 1.422
C21: N4 1.433, S7 1.852, H15 1.091, C23 1.528
C23: C21 1.528, O24 1.222, N25 1.349
O24: C23 1.222
N25: C9 1.457, H19 1.020, C23 1.349
C26: C1 1.370, H5 1.079, C17 1.422

Double bonds: S7=O8, C23=O24
Aromatic bonds: C1:S3, C1:C26, S3:C10, C10:C17, C17:C26

SMILES: C[S@](=O)[C@@H](N)C(=O)NCc1cccs1

Atoms in the order of the SMILES: C11, S7, O8, C21, N4, C23, O24, N25, C9, C1, C26, C17, C10, S3

---

Positions:
H1 0.324 1.642 -1.461
C2 3.742 -1.116 0.844
H3 4.367 -0.542 1.554
O4 -3.904 -2.072 -1.887
C5 0.381 2.241 1.871
C6 -0.318 0.521 0.251
C7 -2.135 -1.031 -0.125
C8 0.677 1.137 1.168
O9 4.174 -2.108 0.298
H10 2.684 0.996 1.970
N11 -3.145 -1.237 -2.356
H12 -2.833 -1.777 0.221
O13 -3.144 -0.868 -3.520
H14 -1.164 -0.745 1.763
H15 1.109 2.685 2.536
H16 1.753 -1.116 -0.062
H17 -1.348 0.604 -2.994
C18 1.990 0.515 1.288
C19 -0.364 0.895 -1.093
C20 -1.203 -0.449 0.724
C21 2.392 -0.586 0.631
C22 -1.289 0.323 -1.955
H23 -0.587 2.714 1.792
C24 -2.160 -0.630 -1.451

Bonds of each atom but hydrogen, with their lengths:
C2: H3 1.106, O9 1.212, C21 1.466
O4: N11 1.222
C5: C8 1.342, H15 1.081, H23 1.080
C6: C8 1.487, C19 1.396, C20 1.396
C7: H12 1.079, C20 1.389, C24 1.386
C8: C5 1.342, C6 1.487, C18 1.458
O9: C2 1.212
N11: O4 1.222, O13 1.221, C24 1.469
O13: N11 1.221
C18: C8 1.458, H10 1.085, C21 1.344
C19: H1 1.080, C6 1.396, C22 1.388
C20: C6 1.396, C7 1.389, H14 1.081
C21: C2 1.466, H16 1.081, C18 1.344
C22: H17 1.078, C19 1.388, C24 1.386
C24: C7 1.386, N11 1.469, C22 1.386

Double bonds: C2=O9, O4=N11, C5=C8, C18=C21
Aromatic bonds: C6:C19, C6:C20, C7:C20, C7:C24, C19:C22, C22:C24

SMILES: C=C(/C=C/C=O)c1ccc([N+](=O)[O-])cc1

Atoms in the order of the SMILES: C5, C8, C18, C21, C2, O9, C6, C20, C7, C24, N11, O4, O13, C22, C19